## Electron affinities of radicals (computed, gas phase, 298.15 K, machine-learned potential, ±0.5 kcal/mol)

radical	anion	electron affinity (kcal/mol)
NC(=O)[C]1CC(Br)CO1	NC(=O)[C-]1CC(Br)CO1	30.4
N#C[C]1COC(O)C1	N#C[C-]1COC(O)C1	41.2
N#C[C]1COC(F)C1	N#C[C-]1COC(F)C1	41.2
N#C[C]1COC([N+](=O)[O-])C1	N#C[C-]1COC([N+](=O)[O-])C1	50.9
N#CC1COC([O])C1	N#CC1COC([O-])C1	67.7
[NH]C(=O)C1CC(Br)CO1	[NH-]C(=O)C1CC(Br)CO1	76.7